Tautomers (calculated, isolated molecules, 298.15 K, ±1.4 to 3 kJ/mol):

tautomer A: tautomer B; ΔH (A to B) (kJ/mol); ΔG (A to B) (kJ/mol); B at equilibrium (%)
- COC(O)=CC=O: COC(=O)C=CO; -42.5; -44.3; >99
- COC(=O)CC=O: COC(=O)C=CO; -15.2; -8.3; 97
- C=C(O)C1C=NC(=C2CC2)C=N1: CC(=O)c1cnc(C2CC2)cn1; -209.0; -210.3; >99
- CC(O)=c1cnc(=C2CC2)cn1: CC(=O)c1cnc(C2CC2)cn1; -133.2; -133.7; >99
- C=C(O)c1cnc(C2CC2)cn1: CC(=O)c1cnc(C2CC2)cn1; -44.3; -47.5; >99
- C=C(O)C1=CNC(=C2CC2)C=N1: CC(=O)c1cnc(C2CC2)cn1; -178.3; -177.3; >99
- CC(OC(F)(F)F)C1=C(N=O)NNN=C1: CC(OC(F)(F)F)c1cnnnc1NO; -132.0; -131.4; >99
- CC(OC(F)(F)F)c1cnn[nH]c1=NO: CC(OC(F)(F)F)c1cnnnc1NO; 20.7; 21.5; <1
- CC(OC(F)(F)F)c1c[nH]nnc1=NO: CC(OC(F)(F)F)c1cnnnc1NO; 0.2; 0.9; 41
- CC(OC(F)(F)F)C1=CNNN=C1N=O: CC(OC(F)(F)F)c1cnnnc1NO; -151.6; -150.4; >99
- C=C(O)ON1CCC(c2ccccc2)CC1: CC(=O)ON1CCC(c2ccccc2)CC1; -93.8; -97.2; >99
- COCC(C)OC(O)=CC(F)F: COCC(C)OC(=O)CC(F)F; -91.8; -94.0; >99
- OC(O)=c1ccc(=Cc2ccccc2)s1: O=C(O)c1ccc(Cc2ccccc2)s1; -133.1; -130.6; >99
- O=C(O)C1C=CC(=Cc2ccccc2)S1: O=C(O)c1ccc(Cc2ccccc2)s1; -65.3; -65.3; >99
- O=C(CC=Cc1ccccc1)CC(F)(F)F: O=C(C=CCc1ccccc1)CC(F)(F)F; 0.6; 1.2; 39
- OC(C=CCc1ccccc1)=CC(F)(F)F: O=C(C=CCc1ccccc1)CC(F)(F)F; -29.4; -29.9; >99
- OC(=CC(F)(F)F)CC=Cc1ccccc1: O=C(C=CCc1ccccc1)CC(F)(F)F; -34.2; -34.6; >99
- OC(=CC=Cc1ccccc1)CC(F)(F)F: O=C(C=CCc1ccccc1)CC(F)(F)F; -13.8; -13.8; >99
- C=CCC(=O)OOC(=C)O: C=CCC(=O)OOC(C)=O; -97.1; -101.1; >99
- C=C(O)NC=C(O)OCNC(=C)O: CC(=O)NCOC(=O)CNC(C)=O; -321.6; -323.6; >99
- CC(=O)NCOC(=O)CN=C(C)O: CC(=O)NCOC(=O)CNC(C)=O; -72.0; -68.4; >99
- C=C(O)NCC(=O)OCNC(C)=O: CC(=O)NCOC(=O)CNC(C)=O; -125.3; -119.9; >99
- C=C(O)NCOC(=O)CNC(C)=O: CC(=O)NCOC(=O)CNC(C)=O; -110.9; -108.8; >99
- [O-][N+](O)=C1CCCC(=[N+]([O-])O)C1: O=[N+]([O-])C1CCCC([N+](=O)[O-])C1; -96.8; -93.4; >99
- O=[N+]([O-])C1CCCC(=[N+]([O-])O)C1: O=[N+]([O-])C1CCCC([N+](=O)[O-])C1; -49.1; -46.7; >99
- OC1=c2ccc(Cl)cc2=NC1: Oc1c[nH]c2cc(Cl)ccc12; -87.0; -88.7; >99
- O=C1CNc2cc(Cl)ccc21: Oc1c[nH]c2cc(Cl)ccc12; 14.2; 12.1; <1